## Calculated enthalpies of isomers (gas phase, 298.15 K)

### C11H16F8N2OS (±0.3 kcal/mol)

isomer,enthalpy above the lowest of these (kcal/mol)
CS[C@H]1CN[C@](C(F)F)(N(C)C)[C@@](OC(F)(F)F)(C(F)(F)F)C1,5.6
CS[C@H]1CN[C@@](C(F)F)(N(C)C)[C@@](OC(F)(F)F)(C(F)(F)F)C1,2.2
CS[C@H]1CN[C@@](C(F)F)(N(C)C)[C@](OC(F)(F)F)(C(F)(F)F)C1,1.2
CS[C@H]1CN[C@](C(F)F)(N(C)C)[C@](OC(F)(F)F)(C(F)(F)F)C1,0.0

### C19H35N (±0.9 kcal/mol)

isomer,enthalpy above the lowest of these (kcal/mol)
C1CCC(CN[C@H]2CCC[C@H]3CCCCC[C@@H]3C2)CC1,4.0
CC(C)(C)[C@H]1CC[C@H]2NCC[C@H]3CCCC(C)(C)[C@@]32C1,0.1
C1CNC[C@H](CCC[C@H]2CCC[C@H]3CCCC[C@@H]3C2)C1,0.0

### C5H11NO3 (±0.4 kcal/mol)

isomer,enthalpy above the lowest of these (kcal/mol)
COC[C@H](C)C[N+](=O)[O-],83.5
C[C@H](CCO)C[N+](=O)[O-],74.6
COC(=O)C[C@H](N)CO,10.8
CC(=O)OC[C@H](O)CN,9.3
NC(=O)C[C@H](O)CCO,0.0

### C7H9N3O (±0.2 kcal/mol)

isomer,enthalpy above the lowest of these (kcal/mol)
CCc1ccnnc1/C=N\O,0.8
CCc1ccnnc1/C=N/O,0.0

### C17H17FOS (±0.3 kcal/mol)

isomer,enthalpy above the lowest of these (kcal/mol)
C[C@H]1CSc2c(ccc(F)c2[C@@H](O)c2ccccc2)C1,0.2
C[C@H]1CSc2c(ccc(F)c2[C@H](O)c2ccccc2)C1,0.0

### C12H11NO3S (±0.7 kcal/mol)

isomer,enthalpy above the lowest of these (kcal/mol)
C#CCCC(=O)SCc1ccc([N+](=O)[O-])cc1,88.1
CS(=O)(=O)[C@H](C=O)/C=C/c1ccc(C#N)cc1,22.3
CC(=O)c1cccc2c(S(C)(=O)=O)ccnc12,0.0